Computed geometry (gas phase, Å, at the energy minimum)

CS(=O)(=O)C/C=C\C(=O)CC(N)=O, C7H11NO4S:

24
CS(=O)(=O)C/C=C\C(=O)CC(N)=O
H 0.0057 0.3865 -1.3197
H -0.8731 2.5046 -0.1825
C 1.8252 -0.7571 -0.9063
C 1.3803 -1.8580 -0.2854
H -1.0155 -1.3480 -1.4829
H 1.5188 1.1070 -1.9250
O -0.0843 -2.7238 1.3156
H 2.8731 -0.7265 -1.1732
H 0.5413 3.4004 -0.8608
H 2.0834 -2.6512 -0.0662
O 0.5510 0.7359 1.4169
O 2.5207 1.9502 0.5173
H 0.1662 3.5087 0.8794
H -2.5792 0.0324 2.0714
O -2.1362 0.5678 -0.3272
N -2.2975 -0.7537 1.5126
C 0.1343 2.8729 -0.0025
C -1.9166 -0.4866 0.2468
C 1.0698 0.5119 -1.1325
H -1.8607 -1.5328 1.9792
C 0.0304 -2.1000 0.2783
H -1.8906 -2.4965 -0.4620
C -1.2158 -1.6403 -0.4583
S 1.1694 1.4961 0.3671

Rotational constants (GHz): 1.035, 0.628, 0.490

CS(=O)(=O)C/C=C\C(=O)CCN, C7H13NO3S:

25
CS(=O)(=O)C/C=C\C(=O)CCN
H 1.9046 2.0664 3.2824
C -0.7841 0.7970 -1.7899
C 1.3317 1.3150 2.7404
S -1.6979 -1.7362 -2.1813
C -0.3159 -2.4148 -1.3213
H 2.1668 1.8174 0.8223
H 1.4559 -0.6967 2.5019
N 2.0667 0.0539 2.7957
H -0.7607 1.1418 -2.8157
H 0.7579 2.7732 1.2432
H -2.8405 0.2222 -1.9117
C 0.1793 1.2205 -0.9589
H -2.0491 -0.2635 -0.3851
H -0.1760 -3.4093 -1.7386
H 0.5574 -1.7962 -1.5066
O -1.3273 -1.5472 -3.5548
O -2.8599 -2.5059 -1.8507
O -0.2446 -0.1155 0.9588
H 0.9140 1.9193 -1.3387
C 1.1853 1.7676 1.3010
C -1.9117 -0.1182 -1.4515
C 0.3112 0.8560 0.4742
H 2.3440 -0.1469 3.7462
H 0.3399 1.2607 3.2004
H -0.5468 -2.4606 -0.2617

Rotational constants (GHz): 1.851, 0.375, 0.344

CS(=O)(=O)C/C=C/C(=O)CCl, C6H9ClO3S:

20
CS(=O)(=O)C/C=C/C(=O)CCl
H 0.8741 -2.1289 0.2906
O -1.4769 -3.1440 1.3416
O 2.5179 1.9297 -1.8384
C 1.4246 0.3245 -0.5312
S -1.3405 -1.7528 1.0325
C 0.4104 -1.3957 0.9477
H -1.7297 -0.4468 -0.8930
Cl -0.8080 2.7505 -0.8245
O -1.9332 -0.7582 1.8777
C 0.9132 2.8569 -0.3666
C 0.6632 0.0079 0.5211
H -1.4084 -2.1729 -1.2876
C -1.9102 -1.4821 -0.6156
C 1.6882 1.7058 -0.9820
H 1.3066 3.7856 -0.7624
H 1.9270 -0.4397 -1.1118
H 0.1602 0.7743 1.0985
H -2.9777 -1.6883 -0.5896
H 0.9634 2.8518 0.7190
H 0.7357 -1.5777 1.9743

Rotational constants (GHz): 1.511, 0.421, 0.368

CS(=O)(=O)C/C=C/C(=O)CF, C6H9FO3S:

20
CS(=O)(=O)C/C=C/C(=O)CF
C 1.2198 -2.0121 -0.3082
O -1.2823 3.6562 0.2374
O 1.5188 -2.0442 -1.4829
H 0.6122 -4.0314 0.0169
H 1.1211 0.4296 -1.2854
C 0.7989 -0.7769 0.3944
H 0.5032 -0.8549 1.4312
C 0.3968 1.6765 0.3874
C 0.8100 0.3961 -0.2478
H -3.1181 1.7832 -0.8608
H 2.3018 -3.6874 0.4443
C 1.2821 -3.3075 0.4777
C -2.2857 1.3273 -0.3301
H -2.0120 0.3835 -0.7925
O -0.5796 2.5384 -1.8704
S -0.9474 2.4677 -0.4877
F 0.9132 -3.1375 1.7982
H 0.0914 1.5583 1.4256
H -2.5299 1.2050 0.7214
H 1.1854 2.4301 0.3313

Rotational constants (GHz): 2.177, 0.384, 0.361

CS(=O)(=O)C/C=C/C(=O)CS(C)(=O)=O, C7H12O5S2:

26
CS(=O)(=O)C/C=C/C(=O)CS(C)(=O)=O
C 1.2224 1.1737 -0.2047
H -0.8673 -1.1177 1.6107
H 0.7202 -1.8013 -2.4332
O 0.9422 0.0821 4.3766
C -0.7109 -1.0059 2.6811
O 1.8516 -0.8585 2.2641
H -1.1361 1.6081 -1.6248
S 0.8131 -0.1708 2.9721
C -0.2549 -1.7642 -2.9088
O -2.5411 -0.5304 -2.7329
C -0.4746 0.9248 -2.1549
H -0.7517 -2.7301 -2.8491
H 1.5512 1.9133 2.3595
H -0.1782 -1.4358 -3.9411
H -0.1832 1.9502 2.7427
H 2.2729 1.1871 0.0569
O -1.3061 -1.0399 -0.6446
C 0.9493 0.9048 -1.6241
H -0.6021 -1.9795 3.1539
O 1.8534 0.6401 -2.3938
S -1.3016 -0.6546 -2.0292
H -0.4504 1.1823 -3.2110
C 0.5905 1.4297 2.1824
C 0.2761 1.3042 0.7322
H -1.5144 -0.4481 3.1548
H -0.7701 1.2366 0.4651

Rotational constants (GHz): 1.017, 0.300, 0.267

CS(=O)(=O)C/C=C\C(=O)CS(C)(=O)=O, C7H12O5S2:

26
CS(=O)(=O)C/C=C\C(=O)CS(C)(=O)=O
H -1.8093 2.9506 2.6661
H 0.8291 -2.6002 -2.2711
C -0.1880 -1.4475 -0.7403
C 0.4201 1.0677 -2.5604
H -0.5111 -0.6970 3.2263
H -1.3561 -0.7592 1.6398
O -1.3593 -1.2336 -0.4931
O 0.7470 1.7362 2.9056
C -0.4487 -0.4734 2.1626
C -1.8464 1.8645 2.7098
H 1.6474 -1.1279 2.1807
H 0.2978 1.2249 -1.4908
C 0.8876 -1.4912 0.2787
H 1.8506 -1.8412 -0.0646
C 0.7702 -1.0808 1.5488
H -1.9286 1.5320 3.7406
H -0.5371 1.0162 -3.0721
H -0.6529 -1.7551 -2.8078
H -2.6598 1.4870 2.0968
H 1.0381 1.8520 -2.9922
S 1.3016 -0.4275 -2.8505
O -0.2833 1.6626 0.6498
S -0.3117 1.3082 2.0405
O 2.5010 -0.4135 -2.0646
C 0.2296 -1.6931 -2.1770
O 1.3723 -0.6609 -4.2614

Rotational constants (GHz): 1.136, 0.300, 0.286